**Calculated bonds broken and formed (isolated molecules, 298.15 K, bond dissociation enthalpies in kJ/mol, machine-learned potential, ±3 kJ/mol)**

CCCC(=O)Cc1ccc(C#N)cc1 + ClCl -> Cl + CCCC(=O)Cc1ccc(C#N)c(Cl)c1; broken H-C in CCCC(=O)Cc1ccc(C#N)cc1 478.9, Cl-Cl in ClCl 242.0; formed H-Cl in Cl 431.1, C-Cl in CCCC(=O)Cc1ccc(C#N)c(Cl)c1 404.0; ΔH 720.9 - 835.1 = -114.2 kJ/mol